Relaxed molecules, calculated positions (Å). Atoms in the order of the SMILES, hydrogens last

# C/C(Br)=C\CN

{"atoms": ["C", "C", "Br", "C", "C", "N", "H", "H", "H", "H", "H", "H", "H", "H"],
 "positions": [[1.669, 1.006, -0.257], [0.23, 1.234, 0.065], [-0.11, 3.003, 0.695], [-0.798, 0.393, -0.032], [-0.715, -1.044, -0.466], [-1.034, -2.007, 0.589], [1.991, 1.679, -1.051], [1.843, -0.019, -0.577], [2.286, 1.211, 0.616], [-1.78, 0.746, 0.259], [-1.415, -1.212, -1.286], [0.274, -1.279, -0.852], [-0.452, -1.828, 1.399], [-1.99, -1.882, 0.896]]}

Angles: C1–C2–Br3 113°, C1–C2–C4 129°, Br3–C2–C4 118°, C2–C4–C5 126°, C4–C5–N6 114°

C2=C4 E: Br3 and C5 on opposite sides

# C=CCCC(=O)N(C)C[Si](C)(C)C

{"atoms": ["C", "C", "C", "C", "C", "O", "N", "C", "C", "Si", "C", "C", "C", "H", "H", "H", "H", "H", "H", "H", "H", "H", "H", "H", "H", "H", "H", "H", "H", "H", "H", "H", "H", "H"],
 "positions": [[2.926, -4.452, -0.408], [2.39, -3.33, 0.07], [2.856, -1.956, -0.301], [1.784, -1.156, -1.035], [0.633, -0.773, -0.118], [0.69, -0.962, 1.092], [-0.453, -0.191, -0.69], [-0.625, -0.017, -2.117], [-1.61, 0.101, 0.159], [-1.593, 1.854, 0.87], [-1.64, 3.093, -0.533], [-0.046, 2.111, 1.873], [-3.116, 2.047, 1.933], [3.76, -4.427, -1.098], [2.554, -5.424, -0.116], [1.561, -3.378, 0.766], [3.137, -1.412, 0.6], [3.737, -2.034, -0.941], [1.409, -1.73, -1.884], [2.217, -0.239, -1.442], [-1.148, -0.865, -2.565], [-1.213, 0.881, -2.295], [0.332, 0.108, -2.613], [-2.513, -0.07, -0.433], [-1.615, -0.615, 0.982], [-2.532, 2.973, -1.151], [-1.645, 4.111, -0.14], [-0.765, 2.998, -1.178], [-0.018, 3.121, 2.285], [0.845, 1.968, 1.262], [0.01, 1.396, 2.693], [-3.118, 1.327, 2.752], [-4.029, 1.897, 1.354], [-3.161, 3.046, 2.37]]}

Angles: C1–C2–C3 124°, C2–C3–C4 112°, C3–C4–C5 112°, C4–C5–O6 121°, C4–C5–N7 117°, O6–C5–N7 121°, C5–N7–C8 124°, C5–N7–C9 118°, C8–N7–C9 117°, N7–C9–Si10 113°, C9–Si10–C11 109°, C9–Si10–C12 110°, C9–Si10–C13 108°, C11–Si10–C12 109°, C11–Si10–C13 110°, C12–Si10–C13 111°

# C=COCCc1ccccc1

{"atoms": ["C", "C", "O", "C", "C", "C", "C", "C", "C", "C", "C", "H", "H", "H", "H", "H", "H", "H", "H", "H", "H", "H", "H"],
 "positions": [[1.613, -0.836, -3.53], [0.766, -1.805, -3.179], [0.022, -1.885, -2.052], [0.168, -0.811, -1.139], [-0.738, -1.081, 0.046], [-0.63, 0.028, 1.056], [0.33, -0.022, 2.067], [0.462, 1.022, 2.976], [-0.365, 2.136, 2.883], [-1.324, 2.198, 1.877], [-1.452, 1.151, 0.971], [2.132, -0.928, -4.471], [1.807, 0.035, -2.924], [0.592, -2.667, -3.808], [-0.107, 0.13, -1.627], [1.21, -0.736, -0.819], [-0.457, -2.034, 0.494], [-1.765, -1.173, -0.309], [0.972, -0.891, 2.147], [1.206, 0.963, 3.757], [-0.267, 2.946, 3.591], [-1.973, 3.058, 1.801], [-2.203, 1.2, 0.193]]}

Angles: C1–C2–O3 128°, C2–O3–C4 116°, O3–C4–C5 108°, C4–C5–C6 111°, C5–C6–C7 121°, C5–C6–C11 121°, C7–C6–C11 119°, C6–C7–C8 121°, C7–C8–C9 120°, C8–C9–C10 120°, C9–C10–C11 120°, C6–C11–C10 121°

# CO/C(C[N+](=O)[O-])=N/Cc1ccco1

{"atoms": ["C", "O", "C", "C", "N", "O", "O", "N", "C", "C", "C", "C", "C", "O", "H", "H", "H", "H", "H", "H", "H", "H", "H", "H"],
 "positions": [[-1.16, -0.892, 3.004], [-0.514, -1.625, 1.963], [0.115, -0.88, 1.038], [0.798, -1.795, 0.057], [2.082, -2.311, 0.632], [2.786, -1.506, 1.22], [2.35, -3.484, 0.439], [0.076, 0.383, 1.063], [0.806, 1.146, 0.06], [-0.048, 1.464, -1.114], [-0.58, 2.613, -1.6], [-1.324, 2.254, -2.77], [-1.189, 0.914, -2.902], [-0.412, 0.411, -1.903], [-1.577, -1.642, 3.666], [-1.942, -0.259, 2.591], [-0.44, -0.267, 3.526], [0.183, -2.661, -0.156], [1.063, -1.286, -0.863], [1.105, 2.088, 0.516], [1.722, 0.642, -0.262], [-0.457, 3.593, -1.173], [-1.884, 2.904, -3.418], [-1.561, 0.2, -3.613]]}

Angles: C1–O2–C3 115°, O2–C3–C4 109°, O2–C3–N8 122°, C4–C3–N8 129°, C3–C4–N5 110°, C4–N5–O6 117°, C4–N5–O7 117°, O6–N5–O7 126°, C3–N8–C9 120°, N8–C9–C10 112°, C9–C10–C11 134°, C9–C10–O14 116°, C11–C10–O14 110°, C10–C11–C12 107°, C11–C12–C13 106°, C12–C13–O14 111°, C10–O14–C13 107°

C3=N8 E: O2 and C9 on opposite sides

# CC(=O)OOC(=O)CC=O

{"atoms": ["C", "C", "O", "O", "O", "C", "O", "C", "C", "O", "H", "H", "H", "H", "H", "H"],
 "positions": [[-1.083, 1.956, -2.463], [-1.03, 1.346, -1.098], [-1.917, 0.848, -0.478], [0.273, 1.425, -0.648], [0.385, 0.816, 0.642], [0.424, -0.547, 0.518], [0.391, -1.141, -0.515], [0.509, -1.146, 1.894], [1.445, -2.336, 1.91], [2.189, -2.561, 2.828], [-0.385, 2.783, -2.552], [-2.098, 2.284, -2.658], [-0.806, 1.19, -3.186], [0.805, -0.42, 2.646], [-0.495, -1.506, 2.132], [1.393, -2.991, 1.027]]}

Angles: C1–C2–O3 128°, C1–C2–O4 108°, O3–C2–O4 124°, C2–O4–O5 110°, O4–O5–C6 110°, O5–C6–O7 125°, O5–C6–C8 108°, O7–C6–C8 127°, C6–C8–C9 111°, C8–C9–O10 123°

# C=CN(C)CP(C)C

{"atoms": ["C", "C", "N", "C", "C", "P", "C", "C", "H", "H", "H", "H", "H", "H", "H", "H", "H", "H", "H", "H", "H", "H"],
 "positions": [[3.246, 0.034, -0.648], [1.962, -0.296, -0.448], [0.954, 0.53, 0.032], [1.288, 1.933, 0.143], [-0.375, 0.264, -0.503], [-1.038, -1.38, 0.044], [-2.69, -1.228, -0.745], [-1.473, -0.926, 1.767], [3.634, 1.027, -0.485], [3.935, -0.729, -0.973], [1.63, -1.309, -0.639], [1.519, 2.386, -0.83], [2.155, 2.051, 0.791], [0.451, 2.464, 0.59], [-1.048, 1.04, -0.132], [-0.399, 0.307, -1.602], [-3.16, -0.267, -0.53], [-2.596, -1.345, -1.824], [-3.335, -2.025, -0.378], [-0.558, -0.737, 2.324], [-2.106, -0.037, 1.804], [-1.997, -1.755, 2.241]]}

Angles: C1–C2–N3 127°, C2–N3–C4 116°, C2–N3–C5 115°, C4–N3–C5 115°, N3–C5–P6 112°, C5–P6–C7 97°, C5–P6–C8 98°, C7–P6–C8 100°

# N#CCCC(F)(F)F

{"atoms": ["N", "C", "C", "C", "C", "F", "F", "F", "H", "H", "H", "H"],
 "positions": [[-3.056, 0.254, -1.277], [-2.022, 0.474, -0.81], [-0.707, 0.721, -0.22], [0.064, -0.586, -0.046], [1.416, -0.344, 0.568], [2.083, -1.486, 0.735], [1.316, 0.244, 1.767], [2.169, 0.455, -0.199], [-0.846, 1.211, 0.743], [-0.159, 1.405, -0.864], [0.219, -1.077, -1.003], [-0.476, -1.271, 0.605]]}

Angles: N1–C2–C3 179°, C2–C3–C4 111°, C3–C4–C5 111°, C4–C5–F6 111°, C4–C5–F7 112°, C4–C5–F8 112°, F6–C5–F7 108°, F6–C5–F8 108°, F7–C5–F8 107°

# C/N=C(/Cc1cccs1)C(C)=O

{"atoms": ["C", "N", "C", "C", "C", "C", "C", "C", "S", "C", "C", "O", "H", "H", "H", "H", "H", "H", "H", "H", "H", "H", "H"],
 "positions": [[1.982, 0.12, -2.687], [0.704, 0.655, -2.246], [0.48, 0.793, -1.005], [-0.82, 1.396, -0.531], [-1.525, 0.49, 0.431], [-1.556, 0.569, 1.797], [-2.232, -0.527, 2.403], [-2.697, -1.423, 1.483], [-2.317, -0.938, -0.116], [1.447, 0.424, 0.11], [1.575, -1.03, 0.465], [2.031, 1.305, 0.702], [2.716, -0.042, -1.894], [1.804, -0.82, -3.21], [2.407, 0.816, -3.408], [-0.595, 2.333, -0.017], [-1.425, 1.615, -1.409], [-1.103, 1.383, 2.342], [-2.372, -0.64, 3.467], [-3.25, -2.329, 1.658], [1.711, -1.639, -0.427], [2.397, -1.169, 1.16], [0.639, -1.347, 0.931]]}

Angles: C1–N2–C3 119°, N2–C3–C4 120°, N2–C3–C10 125°, C4–C3–C10 114°, C3–C4–C5 111°, C4–C5–C6 128°, C4–C5–S9 121°, C6–C5–S9 111°, C5–C6–C7 113°, C6–C7–C8 112°, C7–C8–S9 112°, C5–S9–C8 92°, C3–C10–C11 118°, C3–C10–O12 119°, C11–C10–O12 123°

N2=C3 Z: C1 and C10 on the same side